Calculated isomers (isolated molecules, 298.15 K):

**C3H3ClN2O3 (±0.4 kcal/mol)**

| isomer | enthalpy above the lowest of these (kcal/mol) |
| --- | --- |
| N#C[C@](O)(Cl)C[N+](=O)[O-] | 0.0 |
| O=C(CCl)/N=C\[N+](=O)[O-] | 3.4 |
| N#C[C@](O)(CCl)[N+](=O)[O-] | 0.9 |

**C8H12NPS (±0.5 kcal/mol)**

| isomer | enthalpy above the lowest of these (kcal/mol) |
| --- | --- |
| CP(C)C(=N)Cc1cccs1 | 0.0 |
| CP(C)[N@]1C[C@H]1c1cccs1 | 12.3 |
| C=C[C@H](S/C=C\C#N)P(C)C | 20.2 |

**C4H10ClNO (±0.3 kcal/mol)**

| isomer | enthalpy above the lowest of these (kcal/mol) |
| --- | --- |
| CN(C)[C@H](O)CCl | 10.1 |
| NC[C@H](O)CCCl | 0.0 |
| COC[C@H](Cl)CN | 13.0 |

**C20H18N2O2 (±1 kcal/mol)**

| isomer | enthalpy above the lowest of these (kcal/mol) |
| --- | --- |
| O=C(Oc1ccccc1CCCc1ccncc1)c1ccncc1 | 14.6 |
| C#Cc1ccncc1/C=N/[C@H](COC=C)c1ccc(C(C)=O)cc1 | 89.9 |
| O=C(Nc1ccccn1)c1ccc2cc3c(cc2c1)CCOCC3 | 0.0 |

**C7H13ClO (±0.19 kcal/mol)**

| isomer | enthalpy above the lowest of these (kcal/mol) |
| --- | --- |
| CC(C)[C@H]1C[C@H](Cl)CO1 | 0.0 |
| CC(C)[C@H]1C[C@@H](Cl)CO1 | 0.6 |

**C9H10BNO4 (±0.2 kcal/mol)**

| isomer | enthalpy above the lowest of these (kcal/mol) |
| --- | --- |
| O=[N+]([O-])c1ccc([C@H]2C[C@H]2B(O)O)cc1 | 1.9 |
| O=[N+]([O-])c1ccc([C@H]2C[C@@H]2B(O)O)cc1 | 0.0 |

**C4H9BN2O4S (±0.5 kcal/mol)**

| isomer | enthalpy above the lowest of these (kcal/mol) |
| --- | --- |
| CS(=O)(=O)C[C@](N)(C#N)B(O)O | 1.7 |
| CS(=O)(=O)[C@](N)(C#N)CB(O)O | 0.0 |

**C11H12O2S (±0.2 kcal/mol)**

| isomer | enthalpy above the lowest of these (kcal/mol) |
| --- | --- |
| C=CO[C@H](/C=C\C(C)=O)c1cccs1 | 0.2 |
| C=CO[C@H](/C=C/C(C)=O)c1cccs1 | 0.0 |